## Electron affinities of radicals (calculated, gas phase, 298.15 K, machine-learned potential, ±2 kJ/mol)

radical: anion, electron affinity (kJ/mol)
O=C(F)[CH]C1CC1: O=C(F)[CH-]C1CC1, 186
[NH]c1cccc(C(F)(F)F)n1: [NH-]c1cccc(C(F)(F)F)n1, 244
C=CCOC(=O)[N]CC: C=CCOC(=O)[N-]CC, 259
O=C([N]CC1CC1)c1cccc([N+](=O)[O-])c1: O=C([N-]CC1CC1)c1cccc([N+](=O)[O-])c1, 327